**Reaction enthalpies from bond strengths, calculated (isolated molecules, 298.15 K, bond dissociation enthalpies in kJ/mol, ±1.9 kJ/mol)**

COCOCCO + Br (hydrogen bromide) -> COCOCBr + CO (methanol)
Broken: C-C in COCOCCO 362, Br-H in Br (hydrogen bromide) 365
Formed: C-Br in COCOCBr 291, C-H in CO (methanol) 402
ΔH = 727 - 693 = 34 kJ/mol

COCOCCl + ClCl (chlorine) -> Cl (hydrogen chloride) + COC(Cl)OCCl
Broken: H-C in COCOCCl 412, Cl-Cl in ClCl (chlorine) 242
Formed: H-Cl in Cl (hydrogen chloride) 431, C-Cl in COC(Cl)OCCl 357
ΔH = 654 - 788 = -134 kJ/mol

COCOCN(C)C + N (ammonia) -> CN(C)N + COCOC
Broken: N-C in COCOCN(C)C 339, N-H in N (ammonia) 449
Formed: N-N in CN(C)N 261, C-H in COCOC 406
ΔH = 788 - 667 = 121 kJ/mol